Calculated conformers of Cc1ccc(-c2cccc(-c3cccs3)c2)cc1 (gas phase, atoms numbered as in the SMILES, hydrogens last, ±0.4 kJ/mol)

| conformer | shape | energy above the lowest (kJ/mol) |
| --- | --- | --- |
| 1 | C4-C5-C6-C7 -143°; C9-C10-C11-C12 -29° | 0.0 |
| 2 | C4-C5-C6-C7 143°; C9-C10-C11-C12 -151° | 0.3 |